# Calculated reaction enthalpies from bond strengths (gas phase, 298.15 K, bond dissociation enthalpies in kcal/mol, ±0.5 kcal/mol)

CC(=N)OCC(C)(C)C + hydrogen fluoride (F) -> CC(=N)OCF + isobutane (CC(C)C)
Broken: C-C in CC(=N)OCC(C)(C)C 87.3, F-H in hydrogen fluoride (F) 136.3
Formed: C-F in CC(=N)OCF 114.4, C-H in isobutane (CC(C)C) 96.8
ΔH = 223.6 - 211.2 = 12.4 kcal/mol